## Bond dissociation enthalpies of NCC#CCC(N)=O, computed (gas phase, 298.15 K, ±0.5 kcal/mol)

| bond | radicals formed | bond dissociation enthalpy (kcal/mol) |
| --- | --- | --- |
| C-N | [NH2] + [CH2]C#CCC(N)=O | 73.6 |
| C-C | [CH2]C#CCN + N[C]=O | 76.4 |
| C-H | N[CH]C#CCC(N)=O + [H] | 81.1 |
| C-H | NCC#C[CH]C(N)=O + [H] | 85.8 |
| N-H | [NH]CC#CCC(N)=O + [H] | 100.8 |
| C-N | NCC#CC[C]=O + [NH2] | 100.9 |
| N-H | [NH]C(=O)CC#CCN + [H] | 114.3 |
| C-C | [CH2]N + [C]#CCC(N)=O | 116.9 |
| C-C | [C]#CCN + [CH2]C(N)=O | 121.2 |